**Conformers, computed (gas phase, atoms numbered as in the SMILES, hydrogens last, ±0.1 kcal/mol)**

**C[C@H](C/C=N/O)c1cnns1**

conformer: shape | energy above the lowest (kcal/mol)
1: C1-C2-C3-C4 178°; C2-C3-C4-N5 -111°; C4-N5-O6-H19 179°; C1-C2-C7-C8 -125° | 0.00
2: C1-C2-C3-C4 176°; C2-C3-C4-N5 115°; C4-N5-O6-H19 178°; C1-C2-C7-C8 -120° | 0.15
3: C1-C2-C3-C4 65°; C2-C3-C4-N5 -116°; C4-N5-O6-H19 179°; C1-C2-C7-C8 -117° | 0.19
4: C1-C2-C3-C4 169°; C2-C3-C4-N5 -12°; C4-N5-O6-H19 -178°; C1-C2-C7-C8 -122° | 0.26
5: C1-C2-C3-C4 71°; C2-C3-C4-N5 10°; C4-N5-O6-H19 180°; C1-C2-C7-C8 -117° | 0.44

**C[C@H](C/C=N\O)c1cnns1**

1: C1-C2-C3-C4 177°; C2-C3-C4-N5 -78°; C4-N5-O6-H19 -177°; C1-C2-C7-C8 -127° | 0.00
2: C1-C2-C3-C4 62°; C2-C3-C4-N5 77°; C4-N5-O6-H19 178°; C1-C2-C7-C8 -120° | 0.48
3: C1-C2-C3-C4 176°; C2-C3-C4-N5 -77°; C4-N5-O6-H19 -178°; C1-C2-C7-C8 49° | 0.62
4: C1-C2-C3-C4 65°; C2-C3-C4-N5 -103°; C4-N5-O6-H19 -178°; C1-C2-C7-C8 -118° | 0.62
5: C1-C2-C3-C4 -62°; C2-C3-C4-N5 99°; C4-N5-O6-H19 177°; C1-C2-C7-C8 -143° | 0.86

**C=CCCN=O**

1: C1-C2-C3-C4 -115°; C2-C3-C4-N5 -178°; C3-C4-N5-O6 1° | 0.00
2: C1-C2-C3-C4 -117°; C2-C3-C4-N5 69°; C3-C4-N5-O6 -122° | 0.31
3: C1-C2-C3-C4 -116°; C2-C3-C4-N5 178°; C3-C4-N5-O6 114° | 0.33
4: C1-C2-C3-C4 -119°; C2-C3-C4-N5 -68°; C3-C4-N5-O6 125° | 0.36
5: C1-C2-C3-C4 0°; C2-C3-C4-N5 -180°; C3-C4-N5-O6 0° | 0.48